Conformers, computed (gas phase, atoms numbered as in the SMILES, hydrogens last, machine-learned potential, ±0.4 kJ/mol)

CS(=O)(=O)[C@H](F)NC(=O)c1ccccc1:

{"conformer": "1", "shape": "C1-S2-C5-F6 -39°; S2-C5-N7-C8 -145°; C5-N7-C8-O9 -2°; N7-C8-C10-C11 -21°", "delta_e_kj_per_mol": 0.00}
{"conformer": "2", "shape": "C1-S2-C5-F6 -39°; S2-C5-N7-C8 -135°; C5-N7-C8-O9 -1°; N7-C8-C10-C11 -160°", "delta_e_kj_per_mol": 1.36}
{"conformer": "3", "shape": "C1-S2-C5-F6 -167°; S2-C5-N7-C8 -130°; C5-N7-C8-O9 5°; N7-C8-C10-C11 -160°", "delta_e_kj_per_mol": 8.78}
{"conformer": "4", "shape": "C1-S2-C5-F6 -169°; S2-C5-N7-C8 -122°; C5-N7-C8-O9 3°; N7-C8-C10-C11 23°", "delta_e_kj_per_mol": 8.87}

CS(=O)(=O)[C@H](NC(=O)c1ccccc1)C(F)(F)F:

{"conformer": "1", "shape": "C1-S2-C5-N6 -73°; S2-C5-N6-C7 106°; C5-N6-C7-O8 2°; N6-C7-C9-C10 161°; S2-C5-C15-F16 177°", "delta_e_kj_per_mol": 0.00}
{"conformer": "2", "shape": "C1-S2-C5-N6 163°; S2-C5-N6-C7 120°; C5-N6-C7-O8 11°; N6-C7-C9-C10 -154°; S2-C5-C15-F16 172°", "delta_e_kj_per_mol": 3.97}
{"conformer": "3", "shape": "C1-S2-C5-N6 64°; S2-C5-N6-C7 -80°; C5-N6-C7-O8 -4°; N6-C7-C9-C10 -29°; S2-C5-C15-F16 -82°", "delta_e_kj_per_mol": 18.31}
{"conformer": "4", "shape": "C1-S2-C5-N6 -62°; S2-C5-N6-C7 94°; C5-N6-C7-O8 -147°; N6-C7-C9-C10 40°; S2-C5-C15-F16 -57°", "delta_e_kj_per_mol": 21.63}

CS(=O)(=O)[C@H](O)NC(=O)c1ccccc1:

{"conformer": "1", "shape": "C1-S2-C5-O6 -31°; S2-C5-O6-H20 179°; S2-C5-N7-C8 -179°; C5-N7-C8-O9 3°; N7-C8-C10-C11 161°; hydrogen bond O6-H···O9 2.18 Å; hydrogen bond N7-H···O4 2.24 Å", "delta_e_kj_per_mol": 0.00}
{"conformer": "2", "shape": "C1-S2-C5-O6 -145°; S2-C5-O6-H20 29°; S2-C5-N7-C8 -79°; C5-N7-C8-O9 -5°; N7-C8-C10-C11 22°; hydrogen bond O6-H···O4 2.03 Å", "delta_e_kj_per_mol": 0.41}
{"conformer": "3", "shape": "C1-S2-C5-O6 -161°; S2-C5-O6-H20 41°; S2-C5-N7-C8 -95°; C5-N7-C8-O9 -4°; N7-C8-C10-C11 157°; hydrogen bond O6-H···O4 2.22 Å", "delta_e_kj_per_mol": 0.82}
{"conformer": "4", "shape": "C1-S2-C5-O6 -55°; S2-C5-O6-H20 -83°; S2-C5-N7-C8 88°; C5-N7-C8-O9 12°; N7-C8-C10-C11 157°; hydrogen bond O6-H···O9 1.78 Å", "delta_e_kj_per_mol": 1.99}

CS(=O)(=O)[C@H](S)NC(=O)c1ccccc1:

{"conformer": "1", "shape": "C1-S2-C5-S6 177°; S2-C5-S6-H20 -46°; S2-C5-N7-C8 -101°; C5-N7-C8-O9 6°; N7-C8-C10-C11 159°", "delta_e_kj_per_mol": 0.00}
{"conformer": "2", "shape": "C1-S2-C5-S6 -170°; S2-C5-S6-H20 43°; S2-C5-N7-C8 -101°; C5-N7-C8-O9 -1°; N7-C8-C10-C11 -160°", "delta_e_kj_per_mol": 1.70}
{"conformer": "3", "shape": "C1-S2-C5-S6 -57°; S2-C5-S6-H20 -50°; S2-C5-N7-C8 -117°; C5-N7-C8-O9 -6°; N7-C8-C10-C11 154°", "delta_e_kj_per_mol": 5.19}
{"conformer": "4", "shape": "C1-S2-C5-S6 42°; S2-C5-S6-H20 -80°; S2-C5-N7-C8 71°; C5-N7-C8-O9 6°; N7-C8-C10-C11 -22°", "delta_e_kj_per_mol": 9.36}
{"conformer": "5", "shape": "C1-S2-C5-S6 -52°; S2-C5-S6-H20 161°; S2-C5-N7-C8 -157°; C5-N7-C8-O9 4°; N7-C8-C10-C11 -23°", "delta_e_kj_per_mol": 10.78}

CS(=O)(=O)CNC(=O)c1ccccc1:

{"conformer": "1", "shape": "C1-S2-C5-N6 67°; S2-C5-N6-C7 -96°; C5-N6-C7-O8 -3°; N6-C7-C9-C10 -161°", "delta_e_kj_per_mol": 0.00}
{"conformer": "2", "shape": "C1-S2-C5-N6 -69°; S2-C5-N6-C7 99°; C5-N6-C7-O8 8°; N6-C7-C9-C10 27°", "delta_e_kj_per_mol": 0.17}
{"conformer": "3", "shape": "C1-S2-C5-N6 -177°; S2-C5-N6-C7 -105°; C5-N6-C7-O8 -10°; N6-C7-C9-C10 20°", "delta_e_kj_per_mol": 15.33}